Bond strengths, calculated (gas phase, 298.15 K, some bonds left out, ±3 kJ/mol)

COC(=O)c1n[nH]c(OCC(C#N)CCO)n1:

bond,radicals formed,bond dissociation enthalpy (kJ/mol)
C-C,COC(=O)c1n[nH]c(OC[CH]CCO)n1 + [C]#N,493
C-O,COC(=O)c1n[c][nH]n1 + N#CC(C[O])CCO,480
C-C,CO[C]=O + N#CC(CCO)COc1n[c]n[nH]1,463
O-H,COC(=O)c1n[nH]c(OCC(C#N)CC[O])n1 + hydrogen atom ([H]),455
N-H,COC(=O)C1=N[N]C(OCC(C#N)CCO)=N1 + hydrogen atom ([H]),430
C-O,methoxy radical (C[O]) + N#CC(CCO)COc1nc([C]=O)n[nH]1,429
C-H,COC(=O)c1n[nH]c(OCC(C#N)[CH]CO)n1 + hydrogen atom ([H]),422
C-H,COC(=O)c1n[nH]c(O[CH]C(C#N)CCO)n1 + hydrogen atom ([H]),421
C-H,[CH2]OC(=O)c1n[nH]c(OCC(C#N)CCO)n1 + hydrogen atom ([H]),417
C-O,[CH2]CC(C#N)COc1nc(C(=O)OC)n[nH]1 + hydroxyl radical ([OH]),406
C-H,COC(=O)c1n[nH]c(OCC(C#N)C[CH]O)n1 + hydrogen atom ([H]),402
C-C,[CH2]C(C#N)COc1nc(C(=O)OC)n[nH]1 + [CH2]O,381
C-O,methyl radical ([CH3]) + N#CC(CCO)COc1nc(C([O])=O)n[nH]1,376
C-H,COC(=O)c1n[nH]c(OC[C](C#N)CCO)n1 + hydrogen atom ([H]),371
C-C,COC(=O)c1n[nH]c(OC[CH]C#N)n1 + [CH2]CO,365
C-C,[CH2]Oc1nc(C(=O)OC)n[nH]1 + N#C[CH]CCO,355
C-O,COC(=O)c1n[nH]c([O])n1 + [CH2]C(C#N)CCO,296

COC(=O)c1nc(C(C)C2(C(C)C)CCCCC2F)cnc1N:

bond,radicals formed,bond dissociation enthalpy (kJ/mol)
C-F,COC(=O)c1nc(C(C)C2(C(C)C)[CH]CCCC2)cnc1N + fluorine atom ([F]),466
C-N,COC(=O)c1[c]ncc(C(C)C2(C(C)C)CCCCC2F)n1 + amino radical ([NH2]),461
C-H,COC(=O)c1nc(C(C)C2(C(C)C)CCCCC2F)[c]nc1N + hydrogen atom ([H]),448
C-C,CO[C]=O + CC(C)C1(C(C)c2cnc(N)[c]n2)CCCCC1F,431
N-H,COC(=O)c1nc(C(C)C2(C(C)C)CCCCC2F)cnc1[NH] + hydrogen atom ([H]),429
C-H,[CH2]C(c1cnc(N)c(C(=O)OC)n1)C1(C(C)C)CCCCC1F + hydrogen atom ([H]),428
C-H,[CH2]C(C)C1(C(C)c2cnc(N)c(C(=O)OC)n2)CCCCC1F + hydrogen atom ([H]),425
C-H,[CH2]OC(=O)c1nc(C(C)C2(C(C)C)CCCCC2F)cnc1N + hydrogen atom ([H]),423
C-O,methoxy radical (C[O]) + CC(C)C1(C(C)c2cnc(N)c([C]=O)n2)CCCCC1F,420
C-H,COC(=O)c1nc(C(C)C2(C(C)C)CCC[CH]C2F)cnc1N + hydrogen atom ([H]),418
C-H,COC(=O)c1nc(C(C)C2(C(C)C)[CH]CCCC2F)cnc1N + hydrogen atom ([H]),417
C-H,COC(=O)c1nc(C(C)C2(C(C)C)CCCC[C]2F)cnc1N + hydrogen atom ([H]),413
C-H,COC(=O)c1nc(C(C)C2(C(C)C)C[CH]CCC2F)cnc1N + hydrogen atom ([H]),410
C-C,COC(=O)c1n[c]cnc1N + C[CH]C1(C(C)C)CCCCC1F,400
C-H,COC(=O)c1nc(C(C)C2([C](C)C)CCCCC2F)cnc1N + hydrogen atom ([H]),385
C-O,methyl radical ([CH3]) + CC(C)C1(C(C)c2cnc(N)c(C([O])=O)n2)CCCCC1F,372
C-C,C[CH]C1(C(C)c2cnc(N)c(C(=O)OC)n2)CCCCC1F + methyl radical ([CH3]),344
C-C,COC(=O)c1nc(C(C)[C]2CCCCC2F)cnc1N + isopropyl radical (C[CH]C),320
C-C,COC(=O)c1nc([CH]C2(C(C)C)CCCCC2F)cnc1N + methyl radical ([CH3]),311
C-C,C[CH]c1cnc(N)c(C(=O)OC)n1 + CC(C)[C]1CCCCC1F,273

COC(=O)c1nc(NC(C)=O)c(Cl)c(O)c1C(F)(F)F:

bond,radicals formed,bond dissociation enthalpy (kJ/mol)
C-F,COC(=O)c1nc(NC(C)=O)c(Cl)c(O)c1[C](F)F + fluorine atom ([F]),504
C-O,COC(=O)c1nc(NC(C)=O)c(Cl)[c]c1C(F)(F)F + hydroxyl radical ([OH]),478
C-N,COC(=O)c1n[c]c(Cl)c(O)c1C(F)(F)F + CC([NH])=O,460
C-C,COC(=O)c1[c]c(O)c(Cl)c(NC(C)=O)n1 + F[C](F)F,442
N-H,COC(=O)c1nc([N]C(C)=O)c(Cl)c(O)c1C(F)(F)F + hydrogen atom ([H]),426
C-H,[CH2]OC(=O)c1nc(NC(C)=O)c(Cl)c(O)c1C(F)(F)F + hydrogen atom ([H]),419
C-O,methoxy radical (C[O]) + CC(=O)Nc1nc([C]=O)c(C(F)(F)F)c(O)c1Cl,415
C-H,[CH2]C(=O)Nc1nc(C(=O)OC)c(C(F)(F)F)c(O)c1Cl + hydrogen atom ([H]),413
O-H,COC(=O)c1nc(NC(C)=O)c(Cl)c([O])c1C(F)(F)F + hydrogen atom ([H]),406
C-C,CO[C]=O + CC(=O)Nc1n[c]c(C(F)(F)F)c(O)c1Cl,401
C-Cl,COC(=O)c1nc(NC(C)=O)[c]c(O)c1C(F)(F)F + chlorine atom ([Cl]),394
C-C,COC(=O)c1nc(N[C]=O)c(Cl)c(O)c1C(F)(F)F + methyl radical ([CH3]),379
C-O,methyl radical ([CH3]) + CC(=O)Nc1nc(C([O])=O)c(C(F)(F)F)c(O)c1Cl,376
C-N,COC(=O)c1nc([NH])c(Cl)c(O)c1C(F)(F)F + acetyl radical (C[C]=O),363